Bond strengths, calculated (gas phase, 298.15 K, machine-learned potential, ±0.6 kcal/mol)

**CC(=O)c1oc(Br)cc1C(C)(C)C**

bond	radicals formed	bond dissociation enthalpy (kcal/mol)
C-H	CC(=O)c1oc(Br)[c]c1C(C)(C)C + [H]	120.4
C-C	CC(=O)c1[c]cc(Br)o1 + C[C](C)C	107.9
C-C	C[C]=O + CC(C)(C)c1[c]oc(Br)c1	106.2
C-H	[CH2]C(C)(C)c1cc(Br)oc1C(C)=O + [H]	102.4
C-H	[CH2]C(=O)c1oc(Br)cc1C(C)(C)C + [H]	96.3
C-C	[CH3] + CC(C)(C)c1cc(Br)oc1[C]=O	86.4
C-Br	CC(=O)c1o[c]cc1C(C)(C)C + [Br]	85.6
C-C	C[C](C)c1cc(Br)oc1C(C)=O + [CH3]	76.6

**CC(C)(C)c1cc(Br)c(Cc2ccccc2)o1**

bond	radicals formed	bond dissociation enthalpy (kcal/mol)
C-H	CC(C)(C)c1[c]c(Br)c(Cc2ccccc2)o1 + [H]	120.7
C-H	CC(C)(C)c1cc(Br)c(Cc2cc[c]cc2)o1 + [H]	112.8
C-H	CC(C)(C)c1cc(Br)c(Cc2[c]cccc2)o1 + [H]	112.8
C-H	CC(C)(C)c1cc(Br)c(Cc2c[c]ccc2)o1 + [H]	112.5
C-C	C[C](C)C + Brc1c[c]oc1Cc1ccccc1	110.4
C-H	[CH2]C(C)(C)c1cc(Br)c(Cc2ccccc2)o1 + [H]	102.9
C-C	CC(C)(C)c1cc(Br)[c]o1 + [CH2]c1ccccc1	102.7
C-Br	CC(C)(C)c1c[c]c(Cc2ccccc2)o1 + [Br]	87.8
C-C	[CH2]c1oc(C(C)(C)C)cc1Br + [c]1ccccc1	86.7
C-H	CC(C)(C)c1cc(Br)c([CH]c2ccccc2)o1 + [H]	77.5
C-C	[CH3] + C[C](C)c1cc(Br)c(Cc2ccccc2)o1	73.1

**CC(C)(C)c1cc(C=O)c(CN)o1**

bond	radicals formed	bond dissociation enthalpy (kcal/mol)
C-H	CC(C)(C)c1[c]c(C=O)c(CN)o1 + [H]	119.9
C-C	C[C](C)C + NCc1o[c]cc1C=O	110.7
C-C	CC(C)(C)c1c[c]c(CN)o1 + [CH]=O	106.8
C-C	CC(C)(C)c1cc(C=O)[c]o1 + [CH2]N	104.9
C-H	[CH2]C(C)(C)c1cc(C=O)c(CN)o1 + [H]	103.1
N-H	CC(C)(C)c1cc(C=O)c(C[NH])o1 + [H]	101.5
C-H	CC(C)(C)c1cc([C]=O)c(CN)o1 + [H]	89.9
C-C	[CH3] + C[C](C)c1cc(C=O)c(CN)o1	73.9
C-H	CC(C)(C)c1cc(C=O)c([CH]N)o1 + [H]	71.6
C-N	[CH2]c1oc(C(C)(C)C)cc1C=O + [NH2]	68.1

**CC(C)(C)c1cc(C=O)oc1C(N)=O**

bond	radicals formed	bond dissociation enthalpy (kcal/mol)
C-H	CC(C)(C)c1[c]c(C=O)oc1C(N)=O + [H]	119.6
N-H	CC(C)(C)c1cc(C=O)oc1C([NH])=O + [H]	114.4
C-C	C[C](C)C + NC(=O)c1[c]cc(C=O)o1	108.5
C-C	CC(C)(C)c1[c]oc(C=O)c1 + N[C]=O	107.9
C-C	CC(C)(C)c1c[c]oc1C(N)=O + [CH]=O	105.4
C-H	[CH2]C(C)(C)c1cc(C=O)oc1C(N)=O + [H]	102.7
C-N	CC(C)(C)c1cc(C=O)oc1[C]=O + [NH2]	100.7
C-H	CC(C)(C)c1cc([C]=O)oc1C(N)=O + [H]	91.4
C-C	[CH3] + C[C](C)c1cc(C=O)oc1C(N)=O	78.3